Molecules heated until they break, 1.5 ps at each temperature, calculated

| SMILES | first breaks at (K) | bonds broken | pieces |
| --- | --- | --- | --- |
| O=C(O)N=NS(=O)(=O)N=NC(=O)O | 1000 | 2 C–N and 2 N–S | 2 CHO2, SO2 and 2 N2 (nitrogen) |
| O=C(OC(F)(F)F)c1cc2ccc3c(C(=O)OC(F)(F)F)cc(C(=O)OC(F)(F)F)c4ccc(c1C(=O)OC(F)(F)F)c2c34 | 3200 | C–F and C–O | C23H6F10O7 and CF2O |
| COC(C)(C)C12CC([SiH2]C=O)(C1)C2 | 3200 | 2 C–C | C9H15O2Si and CH3 |
| C=CCSC(COO[SiH2]NO)(c1ccc(-c2ccccc2)cc1)C(C)(C)SBN | 2500 | C–C, C–S, N–Si and O–O | C19H20S, BH3NS, CH2O, SiH2O and H2NO |
| O=C(OC#CC1CCCCC1)[SiH]1O[SiH](C(=O)OC#CC2CCCCC2)O[SiH](C(=O)OC#CC2CCCCC2)O1 | 2500 | C–O and C–Si | C26H36O8Si3 and CO (carbon monoxide) |
| ClOOC12CC3CC(OOCl)(C1)CC(OOCl)(C3)C2 | 1800 | C–C and O–O | C10H13Cl2O5 and ClO |
| O=C(CC(CC(=O)[N+](=O)[O-])CC(=O)[N+](=O)[O-])[N+](=O)[O-] | 2500 | C–C and C–N | C6H7N2O6, NO2 and CO (carbon monoxide) |
| O=C(Oc1ccc([SiH3])cc1)C1COCCOC(C2CCCCC2)CO1 | 4000 | 5 C–C, C–H and 3 C–O | C6H7OSi, C4H7O, C3H4O, 2 C2H4 (ethylene), CH2O and CO |

* * *

SMILES                                                                                                                   first breaks at (K)  bonds broken                                pieces
[N-]=[N+]=NCNC(=O)[SiH](C(=O)NCN=[N+]=[N-])C(=O)NCN=[N+]=[N-]                                                            2500                 C–N and C–Si                                C5H10N12O2Si and CO
c1ccc2c(c1)C1(OONC3CC3)c3ccc(OONC4CC4)cc3C2(OONC2CC2)c2ccc(OONC3CC3)cc21                                                 1000                 C–C and 4 O–O                               C20H10O4 and 4 C3H6NO
NNC(F)(F)P[PH]1=N[PH2]=N[PH](PC(F)(F)NN)=N1                                                                              4000                 3 C–F, C–P, N–N, 3 P–H and 2 P–P            P3H2N3, CH3N2P, CH2FN, H2N, PHF and 2 HF
N#CC12CC3CC(B[SiH2]Cl)(C1)CC(PSSCl)(C3)C2                                                                                4000                 B–Si, Cl–S, C–C, C–H, C–P and P–S           C11H14BN, SiH2Cl, HP, S2 and Cl
BNC(=O)B1N(C(=O)NB)BN(C(=O)NB)B(C(=O)NB)N1C(=O)NB                                                                        4000                 2 B–C, 3 B–H, 6 B–N, 3 C=O and 3 C–N        B5H7N2O2, CH2BN2, CHNO, BH2N, 2 CHN and 3 other small pieces
O=C(OS)C12CC(C(=O)OS)(C1)C2                                                                                              4000                 6 C–C, C–O and O–S                          C4H4, CH3S, HSO, CO2 (carbon dioxide) and CO (carbon monoxide)
O=C(N/N=N/C1CC1)S[SiH](SC(=O)N/N=N/C1CC1)SC(=O)N/N=N/C1CC1                                                               2500                 2 C–N, 2 C–S and 2 N–N                      C4H7N3OS3Si, 2 C3H5, 2 CHNO and 2 N2
N#CSSCC12C3(N)C4(S)C1(NN/C=C/OC15CC6CC(CC(C6)C1)C5)C1([N+](=O)[O-])C2(O)C3(PSSC2CC2)C41C(=O)OCC12CC([N+](=O)[O-])(C1)C2  3200                 8 C–C, 2 C–N, 2 C–O, C–P, C–S, N–N and S–S  C10H15, C9H7N2OS, C6H8, C3H5S, C2H3NO and 5 other small pieces

* * *

| SMILES | first breaks at (K) | bonds broken | pieces |
| --- | --- | --- | --- |
| O=C(OO)c1ccc(C#C[SiH](NN/N=N/C(F)(F)F)[Si]([SiH3])(OC23CC(Cc4ccccc4)(C2)C3)S/N=N/Br)cc1 | 1800 | Br–N, N–S and Si–Si | C12H16OSSi2, C10H8F3N4O3Si, N2 (nitrogen) and Br |
| O=CNC(=O)SSC1CCCC(SSC(=O)NC=O)C1 | 2500 | C–N and C–S | C8H12NO2S4, CH2NO and CO |
| C1CCC(SSNN=N[SiH2][SiH](N=NNSSC2CCCCC2)N=NNSSC2CCCCC2)CC1 | 1800 | 2 N–N and 2 N–Si | C6H15N3S2Si2, 2 C6H12NS2 and 2 N2 (nitrogen) |
| O=C(c1ccc(C2CC2)cc1)C(F)(F)N1BNB(Br)NB1 | 4000 | 2 B–N, C–C and 2 C–F | C10H9FO and CH4B3BrFN3 |